## Enthalpies of homolysis of CC1CCN([N+](=O)[O-])C1 (computed, isolated molecules, 298.15 K, ±2 kJ/mol)

bond,radicals formed,enthalpy of homolysis (kJ/mol)
N-N,CC1CC[N]C1 + O=[N+][O-],198.0
C-C,[CH3] (methyl radical) + O=[N+]([O-])N1C[CH]CC1,370.9
C-H,CC1C[CH]N([N+](=O)[O-])C1 + [H] (hydrogen atom),385.5
C-H,CC1[CH]N([N+](=O)[O-])CC1 + [H] (hydrogen atom),385.8
C-H,C[C]1CCN([N+](=O)[O-])C1 + [H] (hydrogen atom),403.5
C-H,CC1[CH]CN([N+](=O)[O-])C1 + [H] (hydrogen atom),413.8
C-H,[CH2]C1CCN([N+](=O)[O-])C1 + [H] (hydrogen atom),426.4